# Computed bond strengths (isolated molecules, 298.15 K, ±0.02 eV)

## CC(=O)NCC=CC(F)(F)F

bond: radicals formed | bond dissociation enthalpy (eV)
C-C: methyl radical, [CH3] + O=[C]NCC=CC(F)(F)F | 3.855
C-N: acetyl radical, C[C]=O + [NH]CC=CC(F)(F)F | 4.147
C-N: CC([NH])=O + [CH2]C=CC(F)(F)F | 3.510
C-C: [CH2]NC(C)=O + [CH]=CC(F)(F)F | 4.172
C-C: [CH]=CCNC(C)=O + F[C](F)F | 4.753
C-F: CC(=O)NCC=C[C](F)F + fluorine atom, [F] | 5.062
C-H: [CH2]C(=O)NCC=CC(F)(F)F + hydrogen atom, [H] | 4.272
N-H: CC(=O)[N]CC=CC(F)(F)F + hydrogen atom, [H] | 4.647
C-H: CC(=O)N[CH]C=CC(F)(F)F + hydrogen atom, [H] | 3.442
C-H: CC(=O)NC[C]=CC(F)(F)F + hydrogen atom, [H] | 4.810
C-H: CC(=O)NCC=[C]C(F)(F)F + hydrogen atom, [H] | 4.932

## CC(=O)NCC=CC(N)=O

C-C: methyl radical, [CH3] + NC(=O)C=CCN[C]=O | 3.853
C-N: acetyl radical, C[C]=O + [NH]CC=CC(N)=O | 4.207
C-N: CC([NH])=O + [CH2]C=CC(N)=O | 3.477
C-C: [CH2]NC(C)=O + [CH]=CC(N)=O | 4.165
C-C: [CH]=CCNC(C)=O + N[C]=O | 4.379
C-N: CC(=O)NCC=C[C]=O + amino radical, [NH2] | 4.315
C-H: [CH2]C(=O)NCC=CC(N)=O + hydrogen atom, [H] | 4.277
N-H: CC(=O)[N]CC=CC(N)=O + hydrogen atom, [H] | 4.766
C-H: CC(=O)N[CH]C=CC(N)=O + hydrogen atom, [H] | 3.375
C-H: CC(=O)NC[C]=CC(N)=O + hydrogen atom, [H] | 4.656
C-H: CC(=O)NCC=[C]C(N)=O + hydrogen atom, [H] | 4.741
N-H: CC(=O)NCC=CC([NH])=O + hydrogen atom, [H] | 4.914

## CC(=O)NCC=CC1CC1

C-C: methyl radical, [CH3] + O=[C]NCC=CC1CC1 | 3.815
C-N: acetyl radical, C[C]=O + [NH]CC=CC1CC1 | 4.215
C-N: CC([NH])=O + [CH2]C=CC1CC1 | 3.413
C-C: [CH2]NC(C)=O + [CH]=CC1CC1 | 4.061
C-C: [CH]=CCNC(C)=O + [CH]1CC1 | 4.774
C-H: [CH2]C(=O)NCC=CC1CC1 + hydrogen atom, [H] | 4.271
N-H: CC(=O)[N]CC=CC1CC1 + hydrogen atom, [H] | 4.664
C-H: CC(=O)N[CH]C=CC1CC1 + hydrogen atom, [H] | 3.384
C-H: CC(=O)NC[C]=CC1CC1 + hydrogen atom, [H] | 4.751
C-H: CC(=O)NCC=[C]C1CC1 + hydrogen atom, [H] | 4.626
C-H: CC(=O)NCC=C[C]1CC1 + hydrogen atom, [H] | 4.119
C-H: CC(=O)NCC=CC1[CH]C1 + hydrogen atom, [H] | 4.707

## CC(=O)NCC=CC=O

C-C: methyl radical, [CH3] + O=[C]NCC=CC=O | 3.864
C-N: acetyl radical, C[C]=O + [NH]CC=CC=O | 4.171
C-N: CC([NH])=O + [CH2]C=CC=O | 3.381
C-C: [CH2]NC(C)=O + [CH]=CC=O | 4.148
C-C: [CH]=CCNC(C)=O + formyl radical, [CH]=O | 4.229
C-H: [CH2]C(=O)NCC=CC=O + hydrogen atom, [H] | 4.276
N-H: CC(=O)[N]CC=CC=O + hydrogen atom, [H] | 4.662
C-H: CC(=O)N[CH]C=CC=O + hydrogen atom, [H] | 3.283
C-H: CC(=O)NC[C]=CC=O + hydrogen atom, [H] | 4.724
C-H: CC(=O)NCC=[C]C=O + hydrogen atom, [H] | 4.818
C-H: CC(=O)NCC=C[C]=O + hydrogen atom, [H] | 3.923

## CC(=O)NCC=CCc1ccccc1

C-C: methyl radical, [CH3] + O=[C]NCC=CCc1ccccc1 | 3.812
C-N: acetyl radical, C[C]=O + [NH]CC=CCc1ccccc1 | 4.195
C-N: CC([NH])=O + [CH2]C=CCc1ccccc1 | 3.510
C-C: [CH2]NC(C)=O + [CH]=CCc1ccccc1 | 4.111
C-C: [CH]=CCNC(C)=O + benzyl radical, [CH2]c1ccccc1 | 3.860
C-C: [CH2]C=CCNC(C)=O + phenyl radical, [c]1ccccc1 | 3.835
C-H: [CH2]C(=O)NCC=CCc1ccccc1 + hydrogen atom, [H] | 4.272
N-H: CC(=O)[N]CC=CCc1ccccc1 + hydrogen atom, [H] | 4.687
C-H: CC(=O)N[CH]C=CCc1ccccc1 + hydrogen atom, [H] | 3.502
C-H: CC(=O)NC[C]=CCc1ccccc1 + hydrogen atom, [H] | 4.705
C-H: CC(=O)NCC=[C]Cc1ccccc1 + hydrogen atom, [H] | 4.691
C-H: CC(=O)NCC=C[CH]c1ccccc1 + hydrogen atom, [H] | 3.543
C-H: CC(=O)NCC=CCc1[c]cccc1 + hydrogen atom, [H] | 4.872
C-H: CC(=O)NCC=CCc1c[c]ccc1 + hydrogen atom, [H] | 4.873
C-H: CC(=O)NCC=CCc1cc[c]cc1 + hydrogen atom, [H] | 4.890

## CC(=O)NCC=CCl

C-C: methyl radical, [CH3] + O=[C]NCC=CCl | 3.849
C-N: acetyl radical, C[C]=O + [NH]CC=CCl | 4.174
C-N: CC([NH])=O + [CH2]C=CCl | 3.436
C-C: [CH2]NC(C)=O + [CH]=CCl | 4.139
C-Cl: [CH]=CCNC(C)=O + chlorine atom, [Cl] | 4.131
C-H: [CH2]C(=O)NCC=CCl + hydrogen atom, [H] | 4.271
N-H: CC(=O)[N]CC=CCl + hydrogen atom, [H] | 4.669
C-H: CC(=O)N[CH]C=CCl + hydrogen atom, [H] | 3.468
C-H: CC(=O)NC[C]=CCl + hydrogen atom, [H] | 4.758
C-H: CC(=O)NCC=[C]Cl + hydrogen atom, [H] | 4.726

## CC(=O)NCC=CO

C-C: methyl radical, [CH3] + O=[C]NCC=CO | 3.962
C-N: acetyl radical, C[C]=O + [NH]CC=CO | 4.244
C-N: CC([NH])=O + [CH2]C=CO | 3.687
C-C: [CH2]NC(C)=O + [CH]=CO | 4.389
C-O: [CH]=CCNC(C)=O + hydroxyl radical, [OH] | 4.992
C-H: [CH2]C(=O)NCC=CO + hydrogen atom, [H] | 4.277
N-H: CC(=O)[N]CC=CO + hydrogen atom, [H] | 4.689
C-H: CC(=O)N[CH]C=CO + hydrogen atom, [H] | 3.631
C-H: CC(=O)NC[C]=CO + hydrogen atom, [H] | 4.882
C-H: CC(=O)NCC=[C]O + hydrogen atom, [H] | 4.694
O-H: CC(=O)NCC=C[O] + hydrogen atom, [H] | 3.809

## CC(=O)NCC=CP(C)(C)=O

C-C: methyl radical, [CH3] + CP(C)(=O)C=CCN[C]=O | 3.856
C-N: acetyl radical, C[C]=O + CP(C)(=O)C=CC[NH] | 4.234
C-N: CC([NH])=O + [CH2]C=CP(C)(C)=O | 3.585
C-C: [CH2]NC(C)=O + [CH]=CP(C)(C)=O | 4.167
C-P: [CH]=CCNC(C)=O + C[P](C)=O | 4.272
C-P: CC(=O)NCC=C[P](C)=O + methyl radical, [CH3] | 3.709
C-H: [CH2]C(=O)NCC=CP(C)(C)=O + hydrogen atom, [H] | 4.263
N-H: CC(=O)[N]CC=CP(C)(C)=O + hydrogen atom, [H] | 4.728
C-H: CC(=O)N[CH]C=CP(C)(C)=O + hydrogen atom, [H] | 3.192
C-H: CC(=O)NC[C]=CP(C)(C)=O + hydrogen atom, [H] | 4.547
C-H: CC(=O)NCC=[C]P(C)(C)=O + hydrogen atom, [H] | 4.513
C-H: [CH2]P(C)(=O)C=CCNC(C)=O + hydrogen atom, [H] | 4.482